# Proton affinities of CC(=O)OCNCC(C)(C)C (calculated, gas phase, 298.15 K, ±0.5 kcal/mol)

ion formed: atom; proton affinity (kcal/mol)
- CC(=O)OC[NH2+]CC(C)(C)C: N; 224.1